## Enthalpies of isomers (computed, gas phase, 298.15 K)

### C5H8F3N (±0.19 kcal/mol)

isomer: enthalpy above the lowest of these (kcal/mol)
CN(C)/C=C/C(F)(F)F: 0.0
CN(C)/C=C\C(F)(F)F: 5.1

### C8H14O (±0.19 kcal/mol)

CC(C)/C=C/C[C@H]1CO1: 0.0
CC(C)/C=C\C[C@H]1CO1: 1.2

### C14H27ClN2O (±0.3 kcal/mol)

CC(C)[C@H]1N[C@H]2[C@H](Cl)CN[C@H](C(C)(C)C)C[C@@H]2O1: 0.0
CC(C)[C@H]1N[C@H]2[C@@H](Cl)CN[C@H](C(C)(C)C)C[C@H]2O1: 0.5
CC(C)[C@H]1N[C@@H]2[C@H](Cl)CN[C@H](C(C)(C)C)C[C@@H]2O1: 1.2
CC(C)[C@H]1N[C@@H]2[C@H](Cl)CN[C@@H](C(C)(C)C)C[C@@H]2O1: 1.5

### C13H16O4 (±0.7 kcal/mol)

CC(=O)OC[C@H](C)OC(=O)Cc1ccccc1: 0.0
C[C@H](C[C@@H]1CO1)OC(=O)COc1ccccc1: 48.8

### C7H7NO2 (±0.2 kcal/mol)

CC#C[C@H]1NC(=O)[C@@H]1C=O: 0.0
CC#C[C@H]1NC(=O)[C@H]1C=O: 1.7

### C14H12O (±0.7 kcal/mol)

CC(=O)c1cccc(-c2ccccc2)c1: 0.0
Cc1cccc(C(=O)c2ccccc2)c1: 2.5
CC(=O)c1ccccc1-c1ccccc1: 3.5
O=Cc1ccccc1Cc1ccccc1: 8.8
c1ccc(Oc2cccc3c2CC3)cc1: 37.0

### C8H12ClN5O3S (±0.8 kcal/mol)

CS(=O)(=O)[C@H]1CC[C@@H](NC(=O)n2cnnn2)[C@@H]1Cl: 0.0
N[C@H]1CC[C@](N[C@@H](Cl)c2nnc(S)o2)([N+](=O)[O-])C1: 60.0

### C9H9ClO (±0.2 kcal/mol)

C/C(O)=C/c1ccc(Cl)cc1: 0.0
C/C(O)=C\c1ccc(Cl)cc1: 1.9